Vibrations (computed, gas phase, harmonic):

C1C[C@@H]2CS[C@@H]3CNC[C@@]23C1, C9H15NS

Vibrational wavenumbers, cm⁻¹: 17, 136, 164, 176, 218, 262, 334, 359, 450, 471, 525, 573, 620, 675, 706, 751, 778, 810, 850, 874, 897, 913, 922, 947, 973, 1003, 1018, 1054, 1065, 1075, 1104, 1113, 1126, 1150, 1164, 1201, 1222, 1238, 1247, 1264, 1266, 1297, 1302, 1305, 1328, 1338, 1347, 1360, 1371, 1382, 1438, 1492, 1496, 1504, 1520, 1529, 1531, 3000, 3017, 3045, 3045, 3060, 3061, 3064, 3069, 3070, 3088, 3103, 3105, 3119, 3122, 3574
Zero-point energy: 608.9 kJ/mol
Entropy at 298.15 K (vibrations below 60 cm^-1 counted as 60): 401.9 J/(mol K)
Rotational constants (GHz): 1.303, 1.121, 0.748

C1C[C@@H]2CS[C@H]3CNC[C@@]23C1, C9H15NS

Vibrational wavenumbers, cm⁻¹: 69, 126, 202, 211, 274, 324, 339, 408, 438, 460, 554, 596, 609, 659, 713, 740, 785, 843, 856, 890, 912, 937, 948, 964, 991, 1012, 1023, 1038, 1057, 1059, 1092, 1098, 1125, 1153, 1185, 1200, 1208, 1232, 1251, 1260, 1271, 1277, 1287, 1308, 1315, 1331, 1351, 1352, 1366, 1392, 1438, 1478, 1488, 1495, 1510, 1512, 1525, 2941, 2964, 3032, 3035, 3038, 3045, 3065, 3084, 3087, 3090, 3097, 3101, 3104, 3121, 3541
Zero-point energy: 609.4 kJ/mol
Entropy at 298.15 K (vibrations below 60 cm^-1 counted as 60): 393.6 J/(mol K)
Rotational constants (GHz): 1.366, 1.066, 0.790